Proton affinities of C=CC[SiH2]OCC(F)(F)F, computed (gas phase, 298.15 K, ±2 kJ/mol):

ion formed	atom	proton affinity (kJ/mol)
C=CC[SiH2][OH+]CC(F)(F)F	O	787.6